Computed positions (Å), relaxed molecules. Atoms in no particular order

O1: at (0.763, 0.717, -1.314)
C2: at (-1.038, -0.674, -1.829)
C3: at (1.488, 1.456, -0.378)
C4: at (2.189, 0.564, 0.628)
C5: at (-2.708, -1.262, -0.191)
O6: at (2.506, -0.585, 0.477)
C7: at (-2.037, -0.504, 0.755)
H8: at (-2.713, -1.933, -2.234)
H9: at (-3.614, -1.787, 0.075)
C10: at (-0.372, 0.087, -0.871)
O11: at (3.195, 0.453, 2.677)
H12: at (0.876, 2.193, 0.145)
H13: at (3.230, -0.393, 2.182)
H14: at (-0.363, 0.754, 1.188)
C15: at (-0.864, 0.175, 0.426)
O16: at (2.450, 1.261, 1.749)
H17: at (2.259, 1.984, -0.936)
H18: at (-2.416, -0.435, 1.765)
C19: at (-2.201, -1.343, -1.487)
H20: at (-0.627, -0.728, -2.826)

SMILES: O=C(COc1ccccc1)OO

---

C1: at (0.314, -2.049, 0.387)
C2: at (0.232, -0.715, 0.339)
C3: at (0.867, 0.113, 1.424)
F4: at (-0.040, 0.876, 2.047)
H5: at (-0.894, -0.689, -1.496)
N6: at (-1.868, 2.274, -2.923)
H7: at (-0.192, 2.003, -0.191)
C8: at (-0.460, -0.036, -0.749)
F9: at (1.795, 0.940, 0.924)
C10: at (-1.300, 1.830, -2.016)
H11: at (-0.139, -2.647, -0.392)
F12: at (1.461, -0.634, 2.351)
C13: at (-0.598, 1.292, -0.896)
H14: at (0.823, -2.557, 1.189)

SMILES: C=C(/C=C/C#N)C(F)(F)F

---

N1: at (2.011, 1.564, -0.592)
Cl2: at (3.211, 2.792, 1.487)
C3: at (-1.869, -2.368, 0.999)
C4: at (1.306, 0.487, -0.069)
C5: at (-2.246, -0.328, -0.721)
C6: at (3.291, 1.842, -0.049)
N7: at (-3.079, -2.255, 0.447)
C8: at (-0.989, -0.466, -0.132)
H9: at (-4.220, -1.139, -0.853)
H10: at (0.154, -1.674, 1.240)
N11: at (-0.012, 0.476, -0.464)
H12: at (-2.448, 0.475, -1.418)
H13: at (3.874, 2.443, -0.737)
C14: at (-0.796, -1.519, 0.758)
H15: at (3.788, 0.912, 0.191)
H16: at (-0.300, 1.175, -1.127)
H17: at (-1.740, -3.194, 1.686)
O18: at (1.828, -0.356, 0.624)
C19: at (-3.241, -1.236, -0.402)
H20: at (1.478, 2.371, -0.870)

SMILES: O=C(NCCl)Nc1ccncc1

---

C1: at (0.583, -1.032, 1.233)
O2: at (-1.006, 3.225, -0.746)
B3: at (0.040, 2.627, -0.097)
C4: at (0.249, 0.456, 1.247)
H5: at (-1.330, -1.705, 0.578)
H6: at (-0.771, 0.587, 1.625)
H7: at (-1.578, 0.405, -0.851)
H8: at (0.908, 0.985, 1.935)
N9: at (0.047, -3.220, 0.314)
H10: at (-1.529, 2.606, -1.256)
C11: at (-0.290, -1.799, 0.251)
H12: at (1.016, -3.352, 0.048)
C13: at (0.351, 1.081, -0.155)
H14: at (-0.425, 0.705, -2.148)
O15: at (0.847, 3.423, 0.658)
H16: at (0.562, 4.339, 0.636)
H17: at (-0.506, -3.742, -0.354)
H18: at (1.396, 0.977, -0.475)
H19: at (0.855, -1.316, -1.495)
C20: at (-0.175, -1.187, -1.144)
C21: at (-0.523, 0.298, -1.137)
H22: at (0.468, -1.466, 2.226)
H23: at (1.631, -1.165, 0.942)
H24: at (-0.820, -1.731, -1.838)

SMILES: N[C@H]1CC[C@H](B(O)O)CC1